## Enthalpies of homolysis (computed, gas phase, 298.15 K, machine-learned potential, ±2 kJ/mol)

### CCNS(=O)(=O)CC(C)(C)C

bond: radicals formed; enthalpy of homolysis (kJ/mol)
C-C: [CH3] (methyl radical) + [CH2]NS(=O)(=O)CC(C)(C)C; 357
C-N: [CH2]C (ethyl radical) + CC(C)(C)CS([NH])(=O)=O; 369
N-S: CC[NH] + CC(C)(C)C[S](=O)=O; 307
C-S: CCN[S](=O)=O + [CH2]C(C)(C)C; 306
C-C: [CH2]S(=O)(=O)NCC + C[C](C)C (tert-butyl radical); 369
C-C: CCNS(=O)(=O)C[C](C)C + [CH3] (methyl radical); 352
C-H: [CH2]CNS(=O)(=O)CC(C)(C)C + [H] (hydrogen atom); 428
C-H: C[CH]NS(=O)(=O)CC(C)(C)C + [H] (hydrogen atom); 394
N-H: CC[N]S(=O)(=O)CC(C)(C)C + [H] (hydrogen atom); 417
C-H: CCNS(=O)(=O)[CH]C(C)(C)C + [H] (hydrogen atom); 415
C-H: [CH2]C(C)(C)CS(=O)(=O)NCC + [H] (hydrogen atom); 428

### CCNS(=O)(=O)CC1CC1

C-C: [CH3] (methyl radical) + [CH2]NS(=O)(=O)CC1CC1; 361
C-N: [CH2]C (ethyl radical) + [NH]S(=O)(=O)CC1CC1; 370
N-S: CC[NH] + O=[S](=O)CC1CC1; 312
C-S: CCN[S](=O)=O + [CH2]C1CC1; 301
C-C: [CH2]S(=O)(=O)NCC + [CH]1CC1; 426
C-H: [CH2]CNS(=O)(=O)CC1CC1 + [H] (hydrogen atom); 428
C-H: C[CH]NS(=O)(=O)CC1CC1 + [H] (hydrogen atom); 396
N-H: CC[N]S(=O)(=O)CC1CC1 + [H] (hydrogen atom); 419
C-H: CCNS(=O)(=O)[CH]C1CC1 + [H] (hydrogen atom); 409
C-H: CCNS(=O)(=O)C[C]1CC1 + [H] (hydrogen atom); 450
C-H: CCNS(=O)(=O)CC1[CH]C1 + [H] (hydrogen atom); 456